Reaction thermochemistry (calculated, gas phase, 298.15 K, ±0.4 to 1.2 kcal/mol)

reaction: type; reaction enthalpy (kcal/mol)
FCNCCl + chlorine (ClCl) ⇌ FCNC(Cl)Cl + hydrogen chloride (Cl): chlorination of a saturated carbon; -25.4
FCNCCl + water (O) ⇌ OCNCF + hydrogen chloride (Cl): exchange of chlorine for hydroxyl; 0.9
FCNCCl + chlorine (ClCl) ⇌ FC(Cl)NCCl + hydrogen chloride (Cl): chlorination of a saturated carbon; -29.3
CCOc1nnc([N+](=O)[O-])c(OC2CCCNCC2)n1 + chlorine (ClCl) ⇌ CCOc1nnc([N+](=O)[O-])c(OC2CCCNC(Cl)C2)n1 + hydrogen chloride (Cl): chlorination of a saturated carbon; -36.5
CCOc1nnc([N+](=O)[O-])c(OC2CCCNCC2)n1 + methane (C) ⇌ ethane (CC) + COc1nnc([N+](=O)[O-])c(OC2CCCNCC2)n1: exchange of groups with methane; 5.9
CCOc1nnc([N+](=O)[O-])c(OC2CCCNCC2)n1 + chlorine (ClCl) ⇌ O=[N+]([O-])c1nnc(OCCCl)nc1OC1CCCNCC1 + hydrogen chloride (Cl): chlorination of a saturated carbon; -26.3
CCOc1nnc([N+](=O)[O-])c(OC2CCCNCC2)n1 + 3 hydrogen ([H][H]) ⇌ CCOc1nnc(N)c(OC2CCCNCC2)n1 + 2 water (O): reduction of the nitro group with hydrogen; -122.2
C#CCN(C)C=O + hydrogen peroxide (OO) ⇌ C#CCN(C)C(=O)O + water (O): oxidation of the C(=O)-H group with hydrogen peroxide; -82.3
C#CCN(C)C=O + hydrogen ([H][H]) ⇌ C=CCN(C)C=O: hydrogenation of the C#C bond to C=C; -42.7
C#CCN(C)C=O + methane (C) ⇌ propyne (C#CC) + N,N-dimethylformamide (CN(C)C=O): exchange of groups with methane; 0.4
C#CCN(C)C=O + chlorine (ClCl) ⇌ C#CC(Cl)N(C)C=O + hydrogen chloride (Cl): chlorination of a saturated carbon; -28.2
C#CCN(C)C=O + water (O) ⇌ C#CCNC + formic acid (O=CO): hydrolysis of the C(=O)-N bond; 7.3
C#CCN(C)C=O + methane (C) ⇌ acetylene (C#C) + CCN(C)C=O: exchange of groups with methane; 4.1
C#CCN(C)C=O + chlorine (ClCl) ⇌ C#CCN(C=O)CCl + hydrogen chloride (Cl): chlorination of a saturated carbon; -30.3
CN=C(Cc1ccc([N+](=O)[O-])cc1)OC + nitric acid (O[N+](=O)[O-]) ⇌ CN=C(Cc1ccc([N+](=O)[O-])cc1[N+](=O)[O-])OC + water (O): nitration of the aromatic ring with nitric acid; -26.1
CN=C(Cc1ccc([N+](=O)[O-])cc1)OC + methane (C) ⇌ CCc1ccc([N+](=O)[O-])cc1 + CN=COC: exchange of groups with methane; 5.4
CN=C(Cc1ccc([N+](=O)[O-])cc1)OC + nitric acid (O[N+](=O)[O-]) ⇌ CN=C(Cc1ccc([N+](=O)[O-])c([N+](=O)[O-])c1)OC + water (O): nitration of the aromatic ring with nitric acid; -19.2
CN=C(Cc1ccc([N+](=O)[O-])cc1)OC + methane (C) ⇌ CN=C(C)OC + Cc1ccc([N+](=O)[O-])cc1: exchange of groups with methane; 1.4
CN=C(Cc1ccc([N+](=O)[O-])cc1)OC + chlorine (ClCl) ⇌ CN=C(OC)C(Cl)c1ccc([N+](=O)[O-])cc1 + hydrogen chloride (Cl): chlorination of a saturated carbon; -24.5
CN=C(Cc1ccc([N+](=O)[O-])cc1)OC + chlorine (ClCl) ⇌ CN=C(Cc1ccc([N+](=O)[O-])cc1Cl)OC + hydrogen chloride (Cl): chlorination of the aromatic ring; -28.4
CN=C(Cc1ccc([N+](=O)[O-])cc1)OC + hydrogen ([H][H]) ⇌ CNC(Cc1ccc([N+](=O)[O-])cc1)OC: hydrogenation of the C=N bond; -14.4
CN=C(Cc1ccc([N+](=O)[O-])cc1)OC + chlorine (ClCl) ⇌ COC(Cc1ccc([N+](=O)[O-])cc1)=NCCl + hydrogen chloride (Cl): chlorination of a saturated carbon; -30.0
COCNC(=O)NCC(C)(C)C + water (O) ⇌ CC(C)(C)CN + COCNC(=O)O: hydrolysis of the C(=O)-N bond; 5.4
COCNC(=O)NCC(C)(C)C + chlorine (ClCl) ⇌ CC(C)(C)CNC(=O)NCOCCl + hydrogen chloride (Cl): chlorination of a saturated carbon; -31.0
COCNC(=O)NCC(C)(C)C + methane (C) ⇌ neopentane (CC(C)(C)C) + CNC(=O)NCOC: exchange of groups with methane; 5.0
COCNC(=O)NCC(C)(C)C + chlorine (ClCl) ⇌ COCNC(=O)NCC(C)(C)CCl + hydrogen chloride (Cl): chlorination of a saturated carbon; -29.0
COCNC(=O)NCC(C)(C)C + water (O) ⇌ CC(C)(C)CNC(=O)O + COCN: hydrolysis of the C(=O)-N bond; 2.7
CC=Cc1ccc(C#N)cc1 + hydrogen bromide (Br) ⇌ CC(Br)Cc1ccc(C#N)cc1: addition of hydrogen bromide to the C=C bond; -14.9
CC=Cc1ccc(C#N)cc1 + 1,3-butadiene (C=CC=C) ⇌ CC1CC=CCC1c1ccc(C#N)cc1: Diels-Alder reaction with 1,3-butadiene; -37.1
CC=Cc1ccc(C#N)cc1 + methane (C) ⇌ hydrogen cyanide (C#N) + CC=Cc1ccc(C)cc1: exchange of groups with methane; 9.6
CC=Cc1ccc(C#N)cc1 + hydrogen bromide (Br) ⇌ CCC(Br)c1ccc(C#N)cc1: addition of hydrogen bromide to the C=C bond; -13.5
CC=Cc1ccc(C#N)cc1 + water (O) ⇌ CC(O)Cc1ccc(C#N)cc1: addition of water to the C=C bond; -8.8
CC=Cc1ccc(C#N)cc1 + hydrogen chloride (Cl) ⇌ CC(Cl)Cc1ccc(C#N)cc1: addition of hydrogen chloride to the C=C bond; -12.9
CC=Cc1ccc(C#N)cc1 + nitric acid (O[N+](=O)[O-]) ⇌ CC=Cc1ccc(C#N)c([N+](=O)[O-])c1 + water (O): nitration of the aromatic ring with nitric acid; -23.9
CC=Cc1ccc(C#N)cc1 + water (O) ⇌ CC=Cc1ccc(C(N)=O)cc1: addition of water to the C≡N bond; -17.2
CC(=O)Nc1ccncc1C(C)(C)C + chlorine (ClCl) ⇌ CC(=O)Nc1ccncc1C(C)(C)CCl + hydrogen chloride (Cl): chlorination of a saturated carbon; -27.7
CC(=O)Nc1ccncc1C(C)(C)C + chlorine (ClCl) ⇌ CC(=O)Nc1ccnc(Cl)c1C(C)(C)C + hydrogen chloride (Cl): chlorination of the aromatic ring; -20.6
CC(=O)Nc1ccncc1C(C)(C)C + methane (C) ⇌ ethane (CC) + CC(C)(C)c1cnccc1NC=O: exchange of groups with methane; 8.9
CC(=O)Nc1ccncc1C(C)(C)C + methane (C) ⇌ CC(=O)Nc1ccncc1C + isobutane (CC(C)C): exchange of groups with methane; -2.0
CC(=O)Nc1ccncc1C(C)(C)C + water (O) ⇌ acetic acid (CC(=O)O) + CC(C)(C)c1cnccc1N: hydrolysis of the C(=O)-N bond; -0.9
CC(=O)Nc1ccncc1C(C)(C)C + nitric acid (O[N+](=O)[O-]) ⇌ CC(=O)Nc1cc([N+](=O)[O-])ncc1C(C)(C)C + water (O): nitration of the aromatic ring with nitric acid; -28.9
CC(=O)Nc1ccncc1C(C)(C)C + chlorine (ClCl) ⇌ CC(C)(C)c1cnccc1NC(=O)CCl + hydrogen chloride (Cl): chlorination of a saturated carbon; -27.4
CC(=O)Nc1ccncc1C(C)(C)C + nitric acid (O[N+](=O)[O-]) ⇌ CC(=O)Nc1c([N+](=O)[O-])cncc1C(C)(C)C + water (O): nitration of the aromatic ring with nitric acid; -24.3
C=CC(N)C(=O)NCC1CC1 + hydrogen ([H][H]) ⇌ C=CC(N)C(=O)NCC(C)C: opening of the three-membered ring with hydrogen; -38.2
C=CC(N)C(=O)NCC1CC1 + chlorine (ClCl) ⇌ C=CC(N)C(=O)NC(Cl)C1CC1 + hydrogen chloride (Cl): chlorination of a saturated carbon; -31.4
C=CC(N)C(=O)NCC1CC1 + hydrogen bromide (Br) ⇌ CC(Br)C(N)C(=O)NCC1CC1: addition of hydrogen bromide to the C=C bond; -21.7
C=CC(N)C(=O)NCC1CC1 + chlorine (ClCl) ⇌ C=CC(N)(Cl)C(=O)NCC1CC1 + hydrogen chloride (Cl): chlorination of a saturated carbon; -32.5
C=CC(N)C(=O)NCC1CC1 + water (O) ⇌ NC(CCO)C(=O)NCC1CC1: addition of water to the C=C bond; -11.0
C=CC(N)C(=O)NCC1CC1 + water (O) ⇌ CC(O)C(N)C(=O)NCC1CC1: addition of water to the C=C bond; -15.9
C=CC(N)C(=O)NCC1CC1 + water (O) ⇌ C=CC(N)C(=O)O + aminomethylcyclopropane (NCC1CC1): hydrolysis of the C(=O)-N bond; 9.0
C=CC(N)C(=O)NCC1CC1 + hydrogen bromide (Br) ⇌ NC(CCBr)C(=O)NCC1CC1: addition of hydrogen bromide to the C=C bond; -17.6
CN(C)C1CCN(Br)CC1 + chlorine (ClCl) ⇌ CN(C)C1CCN(Br)CC1Cl + hydrogen chloride (Cl): chlorination of a saturated carbon; -28.8
CN(C)C1CCN(Br)CC1 + chlorine (ClCl) ⇌ CN(C)C1CCN(Br)C(Cl)C1 + hydrogen chloride (Cl): chlorination of a saturated carbon; -32.7
CP(C)c1[nH]cc(C(=O)C2CC(N)S2)c1C#N + water (O) ⇌ CP(C)c1[nH]cc(C(O)(O)C2CC(N)S2)c1C#N: hydration of the carbonyl group; -4.1
CP(C)c1[nH]cc(C(=O)C2CC(N)S2)c1C#N + hydrogen peroxide (OO) ⇌ CP(C)c1[nH]cc(C(=O)C2CC(N)S2=O)c1C#N + water (O): oxidation of the sulfur atom with hydrogen peroxide; -51.9
CP(C)c1[nH]cc(C(=O)C2CC(N)S2)c1C#N + chlorine (ClCl) ⇌ CP(CCl)c1[nH]cc(C(=O)C2CC(N)S2)c1C#N + hydrogen chloride (Cl): chlorination of a saturated carbon; -25.5
CP(C)c1[nH]cc(C(=O)C2CC(N)S2)c1C#N + hydrogen ([H][H]) ⇌ CP(C)c1[nH]cc(C(O)C2CC(N)S2)c1C#N: hydrogenation of the C=O bond; -15.0
CP(C)c1[nH]cc(C(=O)C2CC(N)S2)c1C#N + hydroxylamine (NO) ⇌ CP(C)c1[nH]cc(C(=NO)C2CC(N)S2)c1C#N + water (O): oxime formation; -7.4
CP(C)c1[nH]cc(C(=O)C2CC(N)S2)c1C#N + methane (C) ⇌ CC1CC(N)S1 + CP(C)c1[nH]cc(C=O)c1C#N: exchange of groups with methane; 9.5
CP(C)c1[nH]cc(C(=O)C2CC(N)S2)c1C#N + hydrogen cyanide (C#N) ⇌ CP(C)c1[nH]cc(C(O)(C#N)C2CC(N)S2)c1C#N: addition of hydrogen cyanide to the carbonyl group; -6.8
CP(C)c1[nH]cc(C(=O)C2CC(N)S2)c1C#N + methane (C) ⇌ hydrogen cyanide (C#N) + Cc1c(C(=O)C2CC(N)S2)c[nH]c1P(C)C: exchange of groups with methane; 11.2
CC(=O)CC=CN=[N+]=[N-] + water (O) ⇌ CC(=O)CCC(O)N=[N+]=[N-]: addition of water to the C=C bond; -15.1
CC(=O)CC=CN=[N+]=[N-] + methylamine (CN) ⇌ CN=C(C)CC=CN=[N+]=[N-] + water (O): imine formation with methylamine; -0.4
CC(=O)CC=CN=[N+]=[N-] + chlorine (ClCl) ⇌ [N-]=[N+]=NC=CCC(=O)CCl + hydrogen chloride (Cl): chlorination of a saturated carbon; -24.6
CC(=O)CC=CN=[N+]=[N-] + hydrogen chloride (Cl) ⇌ CC(=O)CC(Cl)CN=[N+]=[N-]: addition of hydrogen chloride to the C=C bond; -12.9
CC(=O)CC=CN=[N+]=[N-] + hydrogen bromide (Br) ⇌ CC(=O)CC(Br)CN=[N+]=[N-]: addition of hydrogen bromide to the C=C bond; -13.9
CC(=O)CC=CN=[N+]=[N-] + hydrogen bromide (Br) ⇌ CC(=O)CCC(Br)N=[N+]=[N-]: addition of hydrogen bromide to the C=C bond; -15.3
CC(=O)CC=CN=[N+]=[N-] + acetylene (C#C) ⇌ CC(=O)CC=Cn1ccnn1: addition of acetylene to the azide; -63.5
CC(=O)CC=CN=[N+]=[N-] + water (O) ⇌ CC(=O)CC(O)CN=[N+]=[N-]: addition of water to the C=C bond; -10.7
O=[N+]([O-])c1nc(S(=O)(=O)c2ccccc2C(F)(F)F)c[nH]1 + chlorine (ClCl) ⇌ O=[N+]([O-])c1nc(S(=O)(=O)c2ccccc2C(F)(F)F)c(Cl)[nH]1 + hydrogen chloride (Cl): chlorination of the aromatic ring; -22.8
O=[N+]([O-])c1nc(S(=O)(=O)c2ccccc2C(F)(F)F)c[nH]1 + nitric acid (O[N+](=O)[O-]) ⇌ O=[N+]([O-])c1nc(S(=O)(=O)c2ccccc2C(F)(F)F)c([N+](=O)[O-])[nH]1 + water (O): nitration of the aromatic ring with nitric acid; -16.7
O=[N+]([O-])c1nc(S(=O)(=O)c2ccccc2C(F)(F)F)c[nH]1 + methane (C) ⇌ Cc1ccccc1S(=O)(=O)c1c[nH]c([N+](=O)[O-])n1 + fluoroform (FC(F)F): exchange of groups with methane; -1.3
O=[N+]([O-])c1nc(S(=O)(=O)c2ccccc2C(F)(F)F)c[nH]1 + nitric acid (O[N+](=O)[O-]) ⇌ O=[N+]([O-])c1ccc(S(=O)(=O)c2c[nH]c([N+](=O)[O-])n2)c(C(F)(F)F)c1 + water (O): nitration of the aromatic ring with nitric acid; -26.5
O=[N+]([O-])c1nc(S(=O)(=O)c2ccccc2C(F)(F)F)c[nH]1 + 3 hydrogen ([H][H]) ⇌ Nc1nc(S(=O)(=O)c2ccccc2C(F)(F)F)c[nH]1 + 2 water (O): reduction of the nitro group with hydrogen; -118.2
O=[N+]([O-])c1nc(S(=O)(=O)c2ccccc2C(F)(F)F)c[nH]1 + chlorine (ClCl) ⇌ O=[N+]([O-])c1nc(S(=O)(=O)c2ccc(Cl)cc2C(F)(F)F)c[nH]1 + hydrogen chloride (Cl): chlorination of the aromatic ring; -28.1